Calculated bond dissociation enthalpy by substituent (isolated molecules, 298.15 K, machine-learned potential, ±2 kJ/mol)

substituent: molecule | product | bond dissociation enthalpy (kJ/mol)
ethynyl: C#CC(O)C(=O)CC#CC | C#C[CH]O + CC#CC[C]=O | 290
nitro: CC#CCC(=O)C(O)[N+](=O)[O-] | CC#CC[C]=O + O=[N+]([O-])[CH]O | 294
phenyl: CC#CCC(=O)C(O)c1ccccc1 | CC#CC[C]=O + O[CH]c1ccccc1 | 300
4-methylphenyl: CC#CCC(=O)C(O)c1ccc(C)cc1 | CC#CC[C]=O + Cc1ccc([CH]O)cc1 | 300
fluoro: CC#CCC(=O)C(O)F | CC#CC[C]=O + O[CH]F | 349